Bond lengths and angles of NCN1CNC[C@@H](CO[C@@H]2CCc3ncccc3C2)[C@H]2CC[C@@H]21, calculated (gas phase, atoms numbered as in the SMILES, hydrogens last)

bond: length (Å)
N1-C2: 1.446
C2-N3: 1.463
N3-C4: 1.467
C4-N5: 1.440
N5-C6: 1.455
C6-C7: 1.540
C7-C8: 1.517
C8-O9: 1.416
O9-C10: 1.417
C10-C11: 1.521
C11-C12: 1.523
C12-C13: 1.506
C13:N14: 1.340
N14:C15: 1.331
C15:C16: 1.390
C16:C17: 1.385
C17:C18: 1.393
C18-C19: 1.508
C7-C20: 1.523
C20-C21: 1.545
C21-C22: 1.547
C22-C23: 1.542
C23-N3: 1.449
C19-C10: 1.516
C23-C20: 1.538
C18:C13: 1.399

angle: value (degrees)
N1-C2-N3: 115.3
C2-N3-C4: 110.3
C2-N3-C23: 110.8
C4-N3-C23: 110.1
N3-C4-N5: 116.8
C4-N5-C6: 117.4
N5-C6-C7: 117.1
C6-C7-C8: 110.1
C6-C7-C20: 110.3
C8-C7-C20: 114.2
C7-C8-O9: 109.5
C8-O9-C10: 113.5
O9-C10-C11: 112.7
O9-C10-C19: 106.7